# Effects of one substituent (calculated, isolated molecules, 298.15 K, ±3 kJ/mol)

## Bond dissociation enthalpy

substituent: molecule; product; bond dissociation enthalpy (kJ/mol)
- methyl: CC(=O)OC(C)CO; CC([O])=O + C[CH]CO; 381.4
- H: CC(=O)OCCO; CC([O])=O + [CH2]CO; 376.4
- trifluoromethoxy: CC(=O)OC(CO)OC(F)(F)F; CC([O])=O + OC[CH]OC(F)(F)F; 386.6
- bromo: CC(=O)OC(Br)CO; CC([O])=O + OC[CH]Br; 370.4
- 2-furyl: CC(=O)OC(CO)c1ccco1; CC([O])=O + OC[CH]c1ccco1; 312.8
- hydroxymethyl: CC(=O)OC(CO)CO; CC([O])=O + OC[CH]CO; 380.8

- acetyl: CC(=O)c1cccc2ccc(C=O)cc12; CC(=O)c1cccc2ccc(C=O)[c]c12 + [H]; 468.3
- methylsulfonyl: CS(=O)(=O)c1cccc2ccc(C=O)cc12; CS(=O)(=O)c1cccc2ccc(C=O)[c]c12 + [H]; 474.5
- methylthio: CSc1cccc2ccc(C=O)cc12; CSc1cccc2ccc(C=O)[c]c12 + [H]; 475.6
- carbamoyl: NC(=O)c1cccc2ccc(C=O)cc12; NC(=O)c1cccc2ccc(C=O)[c]c12 + [H]; 472.0
- hydroxy: O=Cc1ccc2cccc(O)c2c1; O=Cc1[c]c2c(O)cccc2cc1 + [H]; 473.8
- methoxycarbonyl: COC(=O)c1cccc2ccc(C=O)cc12; COC(=O)c1cccc2ccc(C=O)[c]c12 + [H]; 472.2
- isopropyl: CC(C)c1cccc2ccc(C=O)cc12; CC(C)c1cccc2ccc(C=O)[c]c12 + [H]; 468.6
- hydroxymethyl: O=Cc1ccc2cccc(CO)c2c1; O=Cc1[c]c2c(CO)cccc2cc1 + [H]; 474.8
- chloro: O=Cc1ccc2cccc(Cl)c2c1; O=Cc1[c]c2c(Cl)cccc2cc1 + [H]; 478.1
- nitro: O=Cc1ccc2cccc([N+](=O)[O-])c2c1; O=Cc1[c]c2c([N+](=O)[O-])cccc2cc1 + [H]; 472.2
- methoxy: COc1cccc2ccc(C=O)cc12; COc1cccc2ccc(C=O)[c]c12 + [H]; 478.9
- trifluoromethyl: O=Cc1ccc2cccc(C(F)(F)F)c2c1; O=Cc1[c]c2c(C(F)(F)F)cccc2cc1 + [H]; 476.0

## Deprotonation enthalpy

substituent: molecule; product; deprotonation enthalpy (kJ/mol)
- phenoxy: CC(COc1ccccc1)OC(=O)CC=O; CC(COc1ccccc1)OC(=O)[CH-]C=O; 1398.3
- chloromethyl: CC(CCCl)OC(=O)CC=O; CC(CCCl)OC(=O)[CH-]C=O; 1405.2
- cyclobutyl: CC(CC1CCC1)OC(=O)CC=O; CC(CC1CCC1)OC(=O)[CH-]C=O; 1411.8
- allyl: C=CCCC(C)OC(=O)CC=O; C=CCCC(C)OC(=O)[CH-]C=O; 1420.5
- silyl: CC(C[SiH3])OC(=O)CC=O; CC(C[SiH3])OC(=O)[CH-]C=O; 1406.6
- H: CC(C)OC(=O)CC=O; CC(C)OC(=O)[CH-]C=O; 1417.1
- dimethylamino: CC(CN(C)C)OC(=O)CC=O; CC(CN(C)C)OC(=O)[CH-]C=O; 1414.9
- ethynyl: C#CCC(C)OC(=O)CC=O; C#CCC(C)OC(=O)[CH-]C=O; 1405.7